**Reaction thermochemistry, calculated (gas phase, 298.15 K, ±0.7 kcal/mol)**

| reaction | type | ΔH (kcal/mol) | ΔG (kcal/mol) |
| --- | --- | --- | --- |
| CN(C)c1cc(O)on1 + ClCl (chlorine) = CN(C)c1noc(O)c1Cl + Cl (hydrogen chloride) | chlorination of the aromatic ring | -23.2 | -22.4 |
| CN(C)c1cc(O)on1 + ClCl (chlorine) = CN(CCl)c1cc(O)on1 + Cl (hydrogen chloride) | chlorination of a saturated carbon | -32.3 | -31.7 |
| CC(=O)Nc1cccc(C(=O)NCCl)c1 + O (water) = CC(=O)Nc1cccc(C(=O)O)c1 + NCCl | hydrolysis of the C(=O)-N bond | 1.2 | -0.2 |
| CC(=O)Nc1cccc(C(=O)NCCl)c1 + ClCl (chlorine) = CC(=O)Nc1ccc(Cl)c(C(=O)NCCl)c1 + Cl (hydrogen chloride) | chlorination of the aromatic ring | -26.5 | -25.7 |